Conformers, computed (gas phase, atoms numbered as in the SMILES, hydrogens last, from a machine-learned potential, ±0.4 kJ/mol):

N#CC[C@H]1CCC=C1Oc1ccccc1:

conformer,shape,relative energy (kJ/mol)
1,C2-C3-C4-C5 -58°; C7-C8-O9-C10 11°; C8-O9-C10-C11 -117°,0.00
2,C2-C3-C4-C5 63°; C7-C8-O9-C10 -2°; C8-O9-C10-C11 -81°,2.24
3,C2-C3-C4-C5 -52°; C7-C8-O9-C10 -132°; C8-O9-C10-C11 -152°,5.33
4,C2-C3-C4-C5 61°; C7-C8-O9-C10 -128°; C8-O9-C10-C11 -150°,6.16

O=C(Cc1ccncc1)SCC1CCC1:

conformer,shape,relative energy (kJ/mol)
1,O1-C2-C3-C4 81°; C2-C3-C4-C5 -76°; O1-C2-S10-C11 -8°; C2-S10-C11-C12 -95°; S10-C11-C12-C13 173°,0.00
2,O1-C2-C3-C4 -82°; C2-C3-C4-C5 -109°; O1-C2-S10-C11 1°; C2-S10-C11-C12 -84°; S10-C11-C12-C13 -66°,1.70
3,O1-C2-C3-C4 -82°; C2-C3-C4-C5 67°; O1-C2-S10-C11 5°; C2-S10-C11-C12 101°; S10-C11-C12-C13 -69°,2.44
4,O1-C2-C3-C4 -81°; C2-C3-C4-C5 -109°; O1-C2-S10-C11 0°; C2-S10-C11-C12 -82°; S10-C11-C12-C13 -72°,4.52
5,O1-C2-C3-C4 -80°; C2-C3-C4-C5 68°; O1-C2-S10-C11 2°; C2-S10-C11-C12 169°; S10-C11-C12-C13 -68°,5.34